Computed geometry (gas phase, Å, at the energy minimum)

**COC(=O)CN(C=O)C[Si](C)(C)C, C8H17NO3Si**

Rotational constants (GHz): 1.068, 0.436, 0.355

30
C8H17NO3Si
C 1.69 3.65 1.92
O 1.17 2.42 2.47
C 0.64 1.59 1.57
O 0.58 1.82 0.39
C 0.14 0.34 2.26
N -0.47 -0.59 1.35
C -1.74 -1.01 1.53
O -2.27 -1.88 0.86
C 0.36 -1.25 0.34
Si -0.27 -1.11 -1.47
C -0.83 -2.79 -2.05
C 1.21 -0.56 -2.47
C -1.63 0.15 -1.63
H 2.06 4.21 2.77
H 2.49 3.43 1.22
H 0.90 4.19 1.41
H 0.99 -0.11 2.78
H -0.59 0.64 3.01
H -2.26 -0.48 2.34
H 0.45 -2.31 0.60
H 1.35 -0.81 0.39
H -0.02 -3.53 -1.97
H -1.67 -3.14 -1.44
H -1.14 -2.76 -3.09
H 1.56 0.42 -2.14
H 2.04 -1.26 -2.37
H 0.97 -0.49 -3.53
H -2.53 -0.17 -1.11
H -1.88 0.28 -2.69
H -1.31 1.12 -1.24

**CSc1nc(F)c[nH]1, C4H5FN2S**

Rotational constants (GHz): 4.038, 1.122, 0.883

13
C4H5FN2S
C -0.53 0.65 -2.40
S -0.93 -0.85 -1.47
C -0.18 -0.41 0.04
N 0.45 0.72 0.30
C 0.84 0.58 1.59
F 1.51 1.55 2.19
C 0.47 -0.61 2.15
N -0.20 -1.24 1.11
H -0.96 0.50 -3.39
H -0.98 1.51 -1.91
H 0.54 0.77 -2.47
H 0.60 -1.04 3.12
H -0.63 -2.15 1.14

**CN(/C=C\N)CCC(=O)O, C6H12N2O2**

Rotational constants (GHz): 1.975, 0.860, 0.742

22
C6H12N2O2
C -0.88 -1.84 -0.42
N -0.39 -0.51 -0.06
C -0.89 0.50 -0.95
C -0.30 0.77 -2.11
N 0.82 0.11 -2.61
C -0.69 -0.19 1.34
C 0.13 1.01 1.83
C 1.63 0.78 1.85
O 2.35 1.27 2.67
O 2.10 0.00 0.86
H -0.39 -2.58 0.20
H -1.96 -1.92 -0.28
H -0.65 -2.04 -1.46
H -1.81 1.01 -0.67
H -0.74 1.51 -2.77
H 1.38 0.66 -3.24
H 1.37 -0.36 -1.92
H -1.76 0.02 1.46
H -0.45 -1.07 1.94
H -0.06 1.87 1.18
H -0.17 1.29 2.83
H 1.33 -0.30 0.33

**N=C(CF)Cc1cccs1, C7H8FNS**

Rotational constants (GHz): 2.217, 0.665, 0.634

18
C7H8FNS
N -0.50 0.48 -2.89
C -0.31 0.74 -1.66
C -1.31 1.45 -0.79
F -2.40 1.87 -1.53
C 0.97 0.32 -0.99
C 0.75 -0.51 0.24
C 1.01 -0.18 1.54
C 0.62 -1.20 2.45
C 0.07 -2.28 1.83
S 0.02 -2.07 0.13
H -1.41 0.84 -3.19
H -0.85 2.33 -0.33
H -1.66 0.78 0.00
H 1.57 -0.20 -1.73
H 1.52 1.22 -0.69
H 1.46 0.75 1.83
H 0.75 -1.14 3.52
H -0.30 -3.19 2.27

**C=C[C@H](N/C=C/C)c1ccc(N)cc1, C12H16N2**

Rotational constants (GHz): 0.833, 0.506, 0.364

30
C12H16N2
C -2.75 -1.41 -1.45
C -1.91 -0.60 -2.08
C -0.73 0.11 -1.46
N 0.44 -0.24 -2.23
C 1.66 0.39 -2.00
C 1.88 1.46 -1.23
C 3.22 2.13 -1.13
C -0.62 -0.13 0.04
C 0.15 -1.16 0.56
C 0.20 -1.40 1.93
C -0.53 -0.60 2.81
N -0.43 -0.79 4.20
C -1.30 0.44 2.29
C -1.34 0.66 0.92
H -2.65 -1.62 -0.39
H -3.56 -1.89 -1.98
H -2.03 -0.41 -3.14
H -0.88 1.19 -1.60
H 0.51 -1.22 -2.45
H 2.48 -0.05 -2.55
H 1.07 1.89 -0.65
H 3.96 1.59 -1.72
H 3.19 3.15 -1.50
H 3.56 2.16 -0.10
H 0.74 -1.79 -0.10
H 0.82 -2.20 2.32
H -0.18 -1.73 4.46
H -1.22 -0.47 4.71
H -1.86 1.08 2.97
H -1.94 1.48 0.54

**CN(C)[C@H]1CC[C@H]1CCl, C7H14ClN**

Rotational constants (GHz): 2.359, 0.792, 0.660

23
C7H14ClN
C 1.66 -0.59 -1.35
N 0.42 0.13 -1.13
C 0.41 1.34 -1.93
C 0.27 0.45 0.27
C -1.00 1.19 0.73
C -1.00 0.31 1.99
C -0.10 -0.71 1.24
C -0.90 -1.79 0.56
Cl -1.54 -2.94 1.78
H 2.54 0.02 -1.10
H 1.73 -0.89 -2.39
H 1.68 -1.49 -0.73
H -0.53 1.87 -1.79
H 0.51 1.08 -2.98
H 1.23 2.02 -1.66
H 1.16 0.97 0.66
H -0.93 2.27 0.86
H -1.83 0.97 0.07
H -1.96 -0.07 2.35
H -0.47 0.78 2.82
H 0.72 -1.15 1.81
H -1.76 -1.39 0.03
H -0.31 -2.37 -0.13